## Calculated bond lengths and angles (gas phase, atoms numbered as in the SMILES, hydrogens last)

### O=C(O[C@@H]1CCCOC1)[C@@H]1CCCCN1

bond: length (Å)
O1=C2: 1.207
C2-O3: 1.339
O3-C4: 1.443
C4-C5: 1.519
C5-C6: 1.523
C6-C7: 1.532
C7-O8: 1.422
O8-C9: 1.411
C2-C10: 1.513
C10-C11: 1.523
C11-C12: 1.527
C12-C13: 1.525
C13-C14: 1.521
C14-N15: 1.455
C9-C4: 1.529
N15-C10: 1.449

angle: value (degrees)
O1-C2-O3: 123.9
O1-C2-C10: 123.8
O3-C2-C10: 112.3
C2-O3-C4: 115.4
O3-C4-C5: 106.5
O3-C4-C9: 111.2
C5-C4-C9: 110.0
C4-C5-C6: 108.3
C5-C6-C7: 108.9
C6-C7-O8: 112.0
C7-O8-C9: 111.5
O8-C9-C4: 111.0
C2-C10-C11: 114.8
C2-C10-N15: 108.5

### C=Cc1nc(O)cnc1Br

bond: length (Å)
C1=C2: 1.336
C2-C3: 1.464
C3:N4: 1.347
N4:C5: 1.312
C5-O6: 1.344
C5:C7: 1.401
C7:N8: 1.322
N8:C9: 1.325
C9-Br10: 1.892
C9:C3: 1.398

angle: value (degrees)
C1-C2-C3: 123.0
C2-C3-N4: 117.9
C2-C3-C9: 123.6
N4-C3-C9: 118.5
C3-N4-C5: 118.3
N4-C5-O6: 119.0
N4-C5-C7: 122.5
O6-C5-C7: 118.6
C5-C7-N8: 120.0
C7-N8-C9: 117.6
N8-C9-Br10: 115.4
N8-C9-C3: 123.2
Br10-C9-C3: 121.4

### CC(=O)O[C@@H]1CO[C@H](OS(=O)(=O)O)C1

bond: length (Å)
C1-C2: 1.496
C2=O3: 1.205
C2-O4: 1.350
O4-C5: 1.433
C5-C6: 1.532
C6-O7: 1.445
O7-C8: 1.397
C8-O9: 1.446
O9-S10: 1.585
S10=O11: 1.419
S10=O12: 1.405
S10-O13: 1.568
C8-C14: 1.510
C14-C5: 1.523

angle: value (degrees)
C1-C2-O3: 126.2
C1-C2-O4: 111.2
O3-C2-O4: 122.6
C2-O4-C5: 114.3
O4-C5-C6: 111.8
O4-C5-C14: 107.7
C6-C5-C14: 104.0
C5-C6-O7: 106.5
C6-O7-C8: 108.6
O7-C8-O9: 110.6
O7-C8-C14: 105.6
O9-C8-C14: 107.0
C8-O9-S10: 115.7
O9-S10-O11: 108.1

### CS(=O)(=O)CC(=S)OCc1ccncc1

bond: length (Å)
C1-S2: 1.762
S2=O3: 1.431
S2=O4: 1.433
S2-C5: 1.796
C5-C6: 1.500
C6=S7: 1.629
C6-O8: 1.328
O8-C9: 1.436
C9-C10: 1.503
C10:C11: 1.390
C11:C12: 1.389
C12:N13: 1.335
N13:C14: 1.335
C14:C15: 1.390
C15:C10: 1.390

angle: value (degrees)
C1-S2-O3: 108.6
C1-S2-O4: 108.2
C1-S2-C5: 104.7
O3-S2-O4: 120.3
O3-S2-C5: 105.7
O4-S2-C5: 108.3
S2-C5-C6: 113.9
C5-C6-S7: 123.5
C5-C6-O8: 109.9
S7-C6-O8: 126.6
C6-O8-C9: 118.2
O8-C9-C10: 112.3
C9-C10-C11: 120.2
C9-C10-C15: 121.6

### ClCC/C=C\C1CCC1

bond: length (Å)
Cl1-C2: 1.789
C2-C3: 1.519
C3-C4: 1.501
C4=C5: 1.338
C5-C6: 1.486
C6-C7: 1.552
C7-C8: 1.543
C8-C9: 1.543
C9-C6: 1.551

angle: value (degrees)
Cl1-C2-C3: 111.1
C2-C3-C4: 110.0
C3-C4-C5: 126.0
C4-C5-C6: 127.3
C5-C6-C7: 118.1
C5-C6-C9: 118.4
C7-C6-C9: 87.3
C6-C7-C8: 88.4
C7-C8-C9: 87.9
C8-C9-C6: 88.5

### NC[C@@H](N)[C@@H]1CCCNC1

bond: length (Å)
N1-C2: 1.458
C2-C3: 1.525
C3-N4: 1.468
C3-C5: 1.529
C5-C6: 1.530
C6-C7: 1.525
C7-C8: 1.524
C8-N9: 1.457
N9-C10: 1.459
C10-C5: 1.531

angle: value (degrees)
N1-C2-C3: 110.5
C2-C3-N4: 107.0
C2-C3-C5: 113.4
N4-C3-C5: 109.8
C3-C5-C6: 111.6
C3-C5-C10: 111.2
C6-C5-C10: 109.4
C5-C6-C7: 111.4
C6-C7-C8: 110.4
C7-C8-N9: 113.4
C8-N9-C10: 112.2
N9-C10-C5: 114.7